Bond lengths and angles, computed (isolated molecules, atoms numbered as in the SMILES, hydrogens last)

OCCN1C=CCC1:

{"bond": "O1-C2", "length_angstrom": 1.412}
{"bond": "C2-C3", "length_angstrom": 1.516}
{"bond": "C3-N4", "length_angstrom": 1.457}
{"bond": "N4-C5", "length_angstrom": 1.410}
{"bond": "C5=C6", "length_angstrom": 1.336}
{"bond": "C6-C7", "length_angstrom": 1.509}
{"bond": "C7-C8", "length_angstrom": 1.532}
{"bond": "C8-N4", "length_angstrom": 1.472}

{"angle": "O1-C2-C3", "value_degrees": 110.7}
{"angle": "C2-C3-N4", "value_degrees": 110.1}
{"angle": "C3-N4-C5", "value_degrees": 116.9}
{"angle": "C3-N4-C8", "value_degrees": 114.8}
{"angle": "C5-N4-C8", "value_degrees": 104.7}
{"angle": "N4-C5-C6", "value_degrees": 112.9}
{"angle": "C5-C6-C7", "value_degrees": 108.6}
{"angle": "C6-C7-C8", "value_degrees": 101.1}
{"angle": "C7-C8-N4", "value_degrees": 104.2}

C#C[C@@H]1COC1=O:

{"bond": "C1#C2", "length_angstrom": 1.204}
{"bond": "C2-C3", "length_angstrom": 1.449}
{"bond": "C3-C4", "length_angstrom": 1.537}
{"bond": "C4-O5", "length_angstrom": 1.461}
{"bond": "O5-C6", "length_angstrom": 1.366}
{"bond": "C6=O7", "length_angstrom": 1.182}
{"bond": "C6-C3", "length_angstrom": 1.538}

{"angle": "C1-C2-C3", "value_degrees": 178.5}
{"angle": "C2-C3-C4", "value_degrees": 118.2}
{"angle": "C2-C3-C6", "value_degrees": 116.5}
{"angle": "C4-C3-C6", "value_degrees": 83.1}
{"angle": "C3-C4-O5", "value_degrees": 90.5}
{"angle": "C4-O5-C6", "value_degrees": 92.3}
{"angle": "O5-C6-O7", "value_degrees": 128.5}
{"angle": "O5-C6-C3", "value_degrees": 94.1}
{"angle": "O7-C6-C3", "value_degrees": 137.4}

C=C[C@@H]1COC1=O:

{"bond": "C1=C2", "length_angstrom": 1.331}
{"bond": "C2-C3", "length_angstrom": 1.488}
{"bond": "C3-C4", "length_angstrom": 1.535}
{"bond": "C4-O5", "length_angstrom": 1.462}
{"bond": "O5-C6", "length_angstrom": 1.369}
{"bond": "C6=O7", "length_angstrom": 1.185}
{"bond": "C6-C3", "length_angstrom": 1.533}

{"angle": "C1-C2-C3", "value_degrees": 123.6}
{"angle": "C2-C3-C4", "value_degrees": 118.2}
{"angle": "C2-C3-C6", "value_degrees": 116.0}
{"angle": "C4-C3-C6", "value_degrees": 83.0}
{"angle": "C3-C4-O5", "value_degrees": 90.8}
{"angle": "C4-O5-C6", "value_degrees": 91.7}
{"angle": "O5-C6-O7", "value_degrees": 127.9}
{"angle": "O5-C6-C3", "value_degrees": 94.5}
{"angle": "O7-C6-C3", "value_degrees": 137.5}

C=CC[C@@H]1COC1=O:

{"bond": "C1=C2", "length_angstrom": 1.332}
{"bond": "C2-C3", "length_angstrom": 1.498}
{"bond": "C3-C4", "length_angstrom": 1.526}
{"bond": "C4-C5", "length_angstrom": 1.531}
{"bond": "C5-O6", "length_angstrom": 1.466}
{"bond": "O6-C7", "length_angstrom": 1.367}
{"bond": "C7=O8", "length_angstrom": 1.188}
{"bond": "C7-C4", "length_angstrom": 1.524}

{"angle": "C1-C2-C3", "value_degrees": 124.1}
{"angle": "C2-C3-C4", "value_degrees": 112.8}
{"angle": "C3-C4-C5", "value_degrees": 118.9}
{"angle": "C3-C4-C7", "value_degrees": 115.7}
{"angle": "C5-C4-C7", "value_degrees": 83.4}
{"angle": "C4-C5-O6", "value_degrees": 90.4}
{"angle": "C5-O6-C7", "value_degrees": 91.6}
{"angle": "O6-C7-O8", "value_degrees": 127.9}
{"angle": "O6-C7-C4", "value_degrees": 94.6}
{"angle": "O8-C7-C4", "value_degrees": 137.5}